**Conformers, computed (isolated molecules, atoms numbered as in the SMILES, hydrogens last, ±0.4 kJ/mol)**

CN(C)c1cccnc1S:

conformer: shape | energy above the lowest (kJ/mol)
- 1: C1-N2-C4-C5 -104°; N8-C9-S10-H20 3° | 0.00
- 2: C1-N2-C4-C5 25°; N8-C9-S10-H20 -167° | 1.19
- 3: C1-N2-C4-C5 109°; N8-C9-S10-H20 -179° | 25.94

CN(C)c1ncccc1C1CC1:

- 1: C1-N2-C4-N5 116°; C8-C9-C10-C11 -61° | 0.00
- 2: C1-N2-C4-N5 126°; C8-C9-C10-C11 122° | 2.79
- 3: C1-N2-C4-N5 -3°; C8-C9-C10-C11 114° | 6.25

CN(C)c1ncccc1O:

- 1: C1-N2-C4-N5 93°; C8-C9-O10-H20 170° | 0.00
- 2: C1-N2-C4-N5 128°; C8-C9-O10-H20 3° | 15.28

COC(=O)c1cccnc1C#N:

- 1: C1-O2-C3-O4 0°; O2-C3-C5-C6 178° | 0.00
- 2: C1-O2-C3-O4 0°; O2-C3-C5-C6 -18° | 4.81

COC(=O)c1cccnc1C1CC1:

- 1: C1-O2-C3-O4 1°; O2-C3-C5-C6 23°; N9-C10-C11-C12 -33° | 0.00
- 2: C1-O2-C3-O4 0°; O2-C3-C5-C6 11°; N9-C10-C11-C12 -32° | 0.27
- 3: C1-O2-C3-O4 -1°; O2-C3-C5-C6 152°; N9-C10-C11-C12 -39° | 3.85
- 4: C1-O2-C3-O4 0°; O2-C3-C5-C6 173°; N9-C10-C11-C12 -38° | 5.10

COC(=O)c1cccnc1Cl:

- 1: C1-O2-C3-O4 -2°; O2-C3-C5-C6 144° | 0.00
- 2: C1-O2-C3-O4 -1°; O2-C3-C5-C6 -32° | 1.05
- 3: C1-O2-C3-O4 176°; O2-C3-C5-C6 105° | 28.04